**Geometry, computed (gas phase, Å, at the energy minimum)**

34
C10H21NOSi
H -0.0839 -0.7582 -2.2447
Si -1.6864 0.2052 0.3400
C -2.7855 -0.8288 -0.7648
H 2.7227 -0.8873 1.8599
C 0.2161 0.0816 -1.6168
H 0.7647 1.9283 -3.8674
O 0.4620 1.0671 -3.5733
C 2.8966 -0.7374 0.7894
C -2.0903 2.0132 0.1186
H 2.7749 0.8678 -0.6357
H 0.3562 -1.6792 1.2998
H -3.1620 2.1817 0.2357
H -2.9662 -0.0151 2.4331
H -2.7023 -0.5254 -1.8091
H -1.2569 0.1967 2.7950
H -3.8300 -0.7142 -0.4698
H -1.8591 -1.3737 2.2585
H 2.3262 -2.7640 0.2885
C 2.5183 0.6898 0.4102
C 0.1439 -0.0769 -0.1321
H 0.7750 1.9538 0.2843
H -1.5731 2.6314 0.8529
H 3.9600 -0.9061 0.6142
C 0.5730 -1.5089 0.2413
C 2.0627 -1.7436 0.0053
C -1.9588 -0.2965 2.1216
H 0.7994 0.8820 1.6795
H -2.5401 -1.8898 -0.7005
C 1.0252 0.9443 0.6096
H 2.2835 -1.6410 -1.0616
H -0.0187 -2.2355 -0.3228
H -1.7985 2.3570 -0.8743
H 3.0896 1.4042 1.0053
N 0.5620 1.1772 -2.1694

Structure: C[Si](C)(C)C1(/C=N/O)CCCCC1